## Deprotonation enthalpies, computed (gas phase, 298.15 K, ±0.5 kcal/mol)

### CN(C)C(C)(C)CCN

| ion formed | atom | deprotonation enthalpy (kcal/mol) |
| --- | --- | --- |
| CN(C)C(C)(C)CC[NH-] | N | 395.2 |

### CC(=O)CSCCO

| ion formed | atom | deprotonation enthalpy (kcal/mol) |
| --- | --- | --- |
| CC(=O)[CH-]SCCO | C | 345.0 |
| [CH2-]C(=O)CSCCO | C | 350.6 |
| CC(=O)CSCC[O-] | O | 360.9 |

### C#CCC1C=CCCC1

| ion formed | atom | deprotonation enthalpy (kcal/mol) |
| --- | --- | --- |
| [C-]#CCC1C=CCCC1 | C | 379.1 |

### CC(=O)N=CS(C)=O

| ion formed | atom | deprotonation enthalpy (kcal/mol) |
| --- | --- | --- |
| [CH2-]C(=O)N=CS(C)=O | C | 348.0 |
| [CH2-]S(=O)C=NC(C)=O | C | 358.6 |

### NCC(=O)CN

| ion formed | atom | deprotonation enthalpy (kcal/mol) |
| --- | --- | --- |
| N[CH-]C(=O)CN | C | 362.3 |
| [NH-]CC(=O)CN | N | 384.6 |